**Conformers of C#CCCC(=O)CCC(C)=O, computed (gas phase, atoms numbered as in the SMILES, hydrogens last, machine-learned potential, ±0.004 eV)**

| conformer | shape | ΔE (eV) |
| --- | --- | --- |
| 1 | C2-C3-C4-C5 180°; C3-C4-C5-O6 -6°; C4-C5-C7-C8 156°; C5-C7-C8-C9 -64°; C7-C8-C9-C10 170° | 0.000 |
| 2 | C2-C3-C4-C5 72°; C3-C4-C5-O6 21°; C4-C5-C7-C8 -165°; C5-C7-C8-C9 65°; C7-C8-C9-C10 -161° | 0.019 |
| 3 | C2-C3-C4-C5 -179°; C3-C4-C5-O6 7°; C4-C5-C7-C8 -171°; C5-C7-C8-C9 -171°; C7-C8-C9-C10 -174° | 0.069 |
| 4 | C2-C3-C4-C5 65°; C3-C4-C5-O6 64°; C4-C5-C7-C8 178°; C5-C7-C8-C9 -179°; C7-C8-C9-C10 180° | 0.093 |